Electron affinities of radicals, computed (gas phase, 298.15 K, machine-learned potential, ±3 kJ/mol):

| radical | anion | electron affinity (kJ/mol) |
| --- | --- | --- |
| Cc1ccc(C2=CCCC2CC[O])cc1 | Cc1ccc(C2=CCCC2CC[O-])cc1 | 208.9 |